**Computed reaction enthalpies from bond strengths (isolated molecules, 298.15 K, bond dissociation enthalpies in kJ/mol, from a machine-learned potential, ±3 kJ/mol)**

CC(=O)NCCc1cccc(C(=O)O)c1 + hydrogen chloride, Cl → O=C(O)c1cccc(Cl)c1 + CCNC(C)=O: ΔH 39.5 kJ/mol
  broken: C-C in CC(=O)NCCc1cccc(C(=O)O)c1 440.0, Cl-H in hydrogen chloride, Cl 431.1
  formed: C-Cl in O=C(O)c1cccc(Cl)c1 404.2, C-H in CCNC(C)=O 427.4